Proton affinities of Cc1ccc(CC(=O)O)cc1 (calculated, isolated molecules, 298.15 K, from a machine-learned potential, ±2 kJ/mol):

ion formed	atom	proton affinity (kJ/mol)
Cc1ccc(CC(O)=[OH+])cc1	O	838.2